Acidities of C#CCCC(C)CO, calculated (gas phase, 298.15 K, from a machine-learned potential, ±0.5 kcal/mol)

ion formed: atom | deprotonation enthalpy (kcal/mol)
[C-]#CCCC(C)CO: C | 369.6
C#CCCC(C)C[O-]: O | 371.1